## Bonds broken and formed, computed (gas phase, 298.15 K, bond dissociation enthalpies in kcal/mol, machine-learned potential, ±0.5 kcal/mol)

CC(=O)Nc1nccc(N)n1 + [H][H] → Nc1ccnc(NC=O)n1 + C
Broken: C-C in CC(=O)Nc1nccc(N)n1 88.2, H-H in [H][H] 104.1
Formed: C-H in Nc1ccnc(NC=O)n1 96.0, C-H in C 104.7
ΔH = 192.3 - 200.7 = -8.4 kcal/mol

O=CCCC(=O)F + BrBr → O=C(F)CBr + O=CCBr
Broken: C-C in O=CCCC(=O)F 79.8, Br-Br in BrBr 46.0
Formed: C-Br in O=C(F)CBr 61.0, C-Br in O=CCBr 61.3
ΔH = 125.8 - 122.3 = 3.5 kcal/mol

COC(=O)c1cnc(O)cn1 + ClCl → Cl + COC(=O)c1cnc(O)c(Cl)n1
Broken: H-C in COC(=O)c1cnc(O)cn1 108.0, Cl-Cl in ClCl 57.8
Formed: H-Cl in Cl 103.0, C-Cl in COC(=O)c1cnc(O)c(Cl)n1 91.2
ΔH = 165.8 - 194.2 = -28.4 kcal/mol